Bonds broken and formed (computed, gas phase, 298.15 K, bond dissociation enthalpies in kJ/mol, from a machine-learned potential, ±2 kJ/mol)

COC(=O)c1cccc(Cl)c1 + OO → COC(=O)c1cc(O)cc(Cl)c1 + O; broken C-H in COC(=O)c1cccc(Cl)c1 473.8, O-O in OO 209.5; formed C-O in COC(=O)c1cc(O)cc(Cl)c1 468.7, H-O in O 496.4; ΔH 683.3 - 965.1 = -281.8 kJ/mol